# Proton affinities (computed, isolated molecules, 298.15 K, ±1.9 kJ/mol)

## NCC(=O)C=CCBr

ion formed,atom,proton affinity (kJ/mol)
[NH3+]CC(=O)C=CCBr,N,914.3
NCC(=[OH+])C=CCBr,O,894.7

## NCC(=O)C=CCC=O

ion formed,atom,proton affinity (kJ/mol)
[NH3+]CC(=O)C=CCC=O,N,940.3
NCC(=[OH+])C=CCC=O,O,902.3

## NCC(=O)C=CCCO

ion formed,atom,proton affinity (kJ/mol)
[NH3+]CC(=O)C=CCCO,N,933.3
NCC(=[OH+])C=CCCO,O,915.9

## NCC(=O)C=CCS

ion formed,atom,proton affinity (kJ/mol)
[NH3+]CC(=O)C=CCS,N,920.9
NCC(=[OH+])C=CCS,O,902.6

## NCC=CC(=O)CCN

ion formed,atom,proton affinity (kJ/mol)
NCCC(=O)C=CC[NH3+],N,964.1
NCC=CC(=O)CC[NH3+],N,962.8

## NCC=CC(=O)CF

ion formed,atom,proton affinity (kJ/mol)
[NH3+]CC=CC(=O)CF,N,932.1

## NCC=CC(=O)CN

ion formed,atom,proton affinity (kJ/mol)
NCC(=O)C=CC[NH3+],N,949.4
NCC=CC(=O)C[NH3+],N,936.6
NCC=CC(=[OH+])CN,O,906.1

## NCC=CC(=O)CO

ion formed,atom,proton affinity (kJ/mol)
[NH3+]CC=CC(=O)CO,N,931.8